Geometry, calculated (isolated molecules, Å, at the energy minimum)

27
C12H14O
H 3.8984 2.4245 -1.0683
H -3.3707 0.0538 -0.9339
H -0.0315 -1.8143 2.1331
C -2.0682 -1.7888 1.4408
C -0.5364 0.7814 -1.5954
C -0.2223 -0.6770 0.2862
H -0.9647 1.7061 -1.9797
H 1.7598 2.4248 -2.3178
H -0.5239 0.0502 -2.4111
C 1.0303 0.1328 0.0907
H 4.1960 0.9785 0.9002
H -0.1259 -1.5812 -0.3349
C -1.2723 0.2185 -0.3768
C -2.5647 -0.5505 -0.5214
C -0.7144 -1.1116 1.6509
O -3.0049 -0.9617 0.7673
H -2.4183 -1.4271 -1.1674
H -1.9215 -2.7136 0.8669
C 3.2589 0.9621 0.3613
H -0.8288 -0.2449 2.3052
H -2.5340 -2.0458 2.3893
C 2.2268 0.1256 0.7886
H -1.4630 1.0505 0.3098
H 2.3610 -0.5099 1.6544
C 3.0908 1.7791 -0.7521
C 1.8862 1.7807 -1.4574
C 0.8574 0.9577 -1.0284
SMILES: c1ccc2c(c1)C[C@H]1COCC[C@H]21

27
C12H14O
H 0.0585 1.7473 1.4223
H 0.9542 -0.1929 2.4903
H -0.6495 -2.5651 2.4373
C 0.8025 -0.2608 1.4135
H -2.7281 -0.2319 -1.4296
C -1.0767 -0.2858 -0.0503
C -2.3019 -2.5083 1.0591
H -0.7572 1.7306 -0.8074
C 1.9497 1.8532 0.4526
H 1.6151 2.3216 -2.0308
C 0.6978 0.3946 -1.6767
O 2.6761 1.2681 -0.6113
H 2.5773 0.9443 -2.5977
C 1.9154 1.2889 -1.8062
H 2.6120 1.8438 1.3175
H 1.7281 2.8994 0.2031
C -1.0970 -2.0549 1.5944
C -2.8862 -1.8552 -0.0230
H 1.0418 -0.6267 -1.4985
C -2.2727 -0.7385 -0.5883
C -0.1928 0.8440 -0.5098
H 0.1236 0.3864 -2.6050
H -2.7895 -3.3718 1.4895
C -0.4891 -0.9399 1.0354
H 1.6577 -0.7953 0.9902
C 0.6542 1.1201 0.7530
H -3.8234 -2.2154 -0.4238
SMILES: c1ccc2c(c1)C[C@H]1COCC[C@@H]21

17
C6H8ClNO
H 0.4061 0.9730 2.5203
C 2.1466 0.1535 0.3459
H -1.7288 -0.3098 -2.5233
Cl 3.1623 2.4854 1.5076
H 2.9456 -0.3253 -0.1982
H -2.2144 -1.9473 -2.0596
C -2.1704 -0.9105 -1.7310
H -0.0934 1.8203 1.0296
C -1.3909 -0.8527 -0.4413
N -0.1280 -0.3514 -0.5350
C 2.0428 1.2726 1.0707
C 0.7099 -0.2314 0.6294
C 0.5986 1.0977 1.4567
H 0.1722 0.0762 -1.3918
H 0.5716 -1.1167 1.2456
O -1.8441 -1.2574 0.6139
H -3.1857 -0.5761 -1.5394
SMILES: CC(=O)N[C@H]1C=C(Cl)C1

29
C10H18O
H 2.0576 -2.5691 -1.7050
C 1.4764 1.0516 0.6243
H -1.9273 -2.1246 -0.1512
H 1.2665 -0.9680 1.3588
H 1.7454 -2.8496 0.0179
H -0.3969 0.5988 -1.5298
H -1.9832 -0.0689 -1.2136
H -0.9926 -0.2874 1.2771
H 1.1363 2.8508 1.7239
H -0.3217 -2.0240 -2.0662
H -2.1991 2.2768 -0.8660
H -2.2664 1.5091 0.7054
H 0.0271 1.5760 2.1587
C -1.5983 1.7363 -0.1313
H -0.9462 3.5294 0.8319
C 0.5331 2.0419 1.3083
C -0.5397 -0.5349 0.3121
H -0.6148 -2.5987 0.9169
C -1.1273 0.4157 -0.7372
C -0.8577 -2.0063 0.0291
C 0.9739 -0.3805 0.4753
H -0.2099 -3.6011 -1.2863
C -0.0397 -2.5326 -1.1421
H 1.6985 1.4160 -0.3810
H 0.0592 3.0434 -0.5159
H 2.4307 1.0158 1.1506
O 1.6741 -0.9004 -0.6517
C -0.4869 2.6622 0.3523
C 1.4292 -2.2779 -0.8655
SMILES: C1CC[C@H]2CCCO[C@H]2CC1

23
C7H13NOS
C 0.4797 0.1000 1.5559
H -1.7947 -1.0660 0.5727
H 0.2062 2.7263 0.6967
H -2.4535 -0.6813 -1.7485
C 0.2406 -0.5003 0.1728
H -0.4628 0.5123 1.9320
H -0.6229 -2.3242 0.9210
C -1.5598 -1.2112 -2.0795
H 1.6288 1.7152 2.4395
C 1.5242 1.2073 1.4793
H -1.0182 1.1131 -0.4923
H -1.7866 -1.7174 -3.0146
H 1.9086 2.9606 0.2604
N -1.1915 -2.1678 -1.0702
H 1.1618 -0.9726 -0.1828
S -0.2755 0.0266 -2.4957
C -0.8791 -1.5411 0.2063
C -0.0784 0.6265 -0.7992
H -0.3957 -2.7049 -1.3916
C 1.1337 2.2131 0.4118
H 0.7871 -0.6799 2.2551
O 0.9525 1.5841 -0.8501
H 2.4954 0.7816 1.2209
SMILES: C1CO[C@H]2SCNC[C@@H]2C1

22
C6H12F3N
H -0.4479 2.2413 -0.0328
C -0.6763 0.1447 -1.9290
H 1.2151 1.8182 0.3667
C 0.1724 1.6443 0.6342
H -1.2337 0.0225 0.7514
H -0.4968 1.2112 -2.0558
H 0.3772 -0.3830 1.3210
C -0.1680 0.1627 0.5525
C -0.0197 2.2046 2.0141
F -1.2781 2.0496 2.4498
H 0.1039 -2.3537 -1.7857
H 1.2228 -0.2538 -1.0198
N 0.8663 -2.5875 0.2056
H 0.6208 -3.5583 0.3404
C -0.0237 -1.9627 -0.7694
H 1.8202 -2.5736 -0.1311
H -1.0527 -2.1793 -0.4720
C 0.1647 -0.4491 -0.8056
F 0.2474 3.5182 2.0518
F 0.7807 1.6182 2.9139
H -0.4552 -0.3408 -2.8794
H -1.7391 0.0062 -1.7208
SMILES: C[C@H](CN)CCC(F)(F)F